Computed electron affinities of radicals (isolated molecules, 298.15 K, from a machine-learned potential, ±1.9 kJ/mol)

radical: anion | electron affinity (kJ/mol)
- CCCC([O])CC(N)=O: CCCC([O-])CC(N)=O | 281.1
- CCCC(O)[CH]C(N)=O: CCCC(O)[CH-]C(N)=O | 181.9
- CCCC(O)CC([NH])=O: CCCC(O)CC([NH-])=O | 319.2
- [NH]c1cnccc1Br: [NH-]c1cnccc1Br | 209.3
- [O]C(=O)OCBr: O=C([O-])OCBr | 417.9
- [O]c1ccncc1F: [O-]c1ccncc1F | 303.1
- [O]C(=O)CC(O)CBr: O=C([O-])CC(O)CBr | 400.1
- O=C(O)[CH]C(O)CBr: O=C(O)[CH-]C(O)CBr | 243.6
- CCCC#CC[NH]: CCCC#CC[NH-] | 90.1
- [C]#CC(O)CCOC: [C-]#CC(O)CCOC | 310.2
- C#CC([O])CCOC: C#CC([O-])CCOC | 226.5
- N#C[CH]NC(=O)COO: N#C[CH-]NC(=O)COO | 183.3
- N#CC[N]C(=O)COO: N#CC[N-]C(=O)COO | 391.3
- CN1CCN([NH])CC1: CN1CCN([NH-])CC1 | 19.8
- [NH]c1cccc(C=O)n1: [NH-]c1cccc(C=O)n1 | 234.3